Conformers (computed, gas phase, atoms numbered as in the SMILES, hydrogens last, ±0.1 kcal/mol)

CO[C@H]1CC[C@@H]2OCC[C@@]2(OC(F)(F)F)CS1:

| conformer | shape | ΔE (kcal/mol) |
| --- | --- | --- |
| 1 | C1-O2-C3-C4 163°; C9-C10-O11-C12 46°; C10-O11-C12-F13 163° | 0.00 |
| 2 | C1-O2-C3-C4 164°; C9-C10-O11-C12 52°; C10-O11-C12-F13 160° | 0.50 |
| 3 | C1-O2-C3-C4 164°; C9-C10-O11-C12 81°; C10-O11-C12-F13 -44° | 0.73 |
| 4 | C1-O2-C3-C4 163°; C9-C10-O11-C12 48°; C10-O11-C12-F13 -81° | 1.75 |
| 5 | C1-O2-C3-C4 169°; C9-C10-O11-C12 50°; C10-O11-C12-F13 -83° | 3.03 |

CC(=O)/C=C(/O)c1ccc(Cl)cc1:

| conformer | shape | ΔE (kcal/mol) |
| --- | --- | --- |
| 1 | C1-C2-C4-C5 -175°; C4-C5-O6-H18 170°; C4-C5-C7-C8 -52° | 0.00 |
| 2 | C1-C2-C4-C5 -19°; C4-C5-O6-H18 -6°; C4-C5-C7-C8 -49° | 0.68 |
| 3 | C1-C2-C4-C5 177°; C4-C5-O6-H18 -6°; C4-C5-C7-C8 144° | 1.11 |
| 4 | C1-C2-C4-C5 -12°; C4-C5-O6-H18 169°; C4-C5-C7-C8 119° | 1.40 |

CN(C)[C@H](C(=O)[C@@H]1CS1)N(O)B(O)O:

| conformer | shape | ΔE (kcal/mol) |
| --- | --- | --- |
| 1 | C1-N2-C4-C5 69°; N2-C4-C5-O6 -156°; C4-C5-C7-C8 171°; N2-C4-N10-O11 76°; C4-N10-O11-H25 -106°; hydrogen bond O14-H···O11 2.19 Å | 0.00 |
| 2 | C1-N2-C4-C5 178°; N2-C4-C5-O6 -12°; C4-C5-C7-C8 -177°; N2-C4-N10-O11 -151°; C4-N10-O11-H25 100°; hydrogen bond O13-H···O11 2.26 Å; hydrogen bond O14-H···N2 2.10 Å | 2.79 |
| 3 | C1-N2-C4-C5 172°; N2-C4-C5-O6 144°; C4-C5-C7-C8 -166°; N2-C4-N10-O11 47°; C4-N10-O11-H25 170°; hydrogen bond O11-H···O13 2.09 Å; hydrogen bond O14-H···O6 2.28 Å | 3.39 |
| 4 | C1-N2-C4-C5 59°; N2-C4-C5-O6 -145°; C4-C5-C7-C8 165°; N2-C4-N10-O11 59°; C4-N10-O11-H25 -129° | 5.95 |
| 5 | C1-N2-C4-C5 -70°; N2-C4-C5-O6 -170°; C4-C5-C7-C8 169°; N2-C4-N10-O11 97°; C4-N10-O11-H25 91°; hydrogen bond O13-H···N2 2.14 Å | 6.02 |